Calculated geometry and vibrations (gas phase, Å, at the energy minimum):

CSCC(=O)C(=O)CC=O, C6H8O3S:

18
CSCC(=O)C(=O)CC=O C6H8O3S
H 2.94 -0.73 -1.68
S 1.91 1.16 -0.76
O 0.50 -1.74 1.07
H -1.03 -2.69 1.95
H 1.26 -1.10 -1.29
O -1.28 -0.20 -1.03
C -0.59 -1.75 1.57
C 0.20 1.68 -1.04
H -2.42 -0.73 1.31
H 1.65 -0.16 -2.76
O -0.56 1.71 1.73
H -0.02 1.77 -2.10
H 0.09 2.64 -0.54
C -0.69 0.66 -0.41
H -1.58 -0.34 2.82
C -1.44 -0.52 1.75
C 1.92 -0.36 -1.72
C -0.84 0.70 1.12

Vibrational wavenumbers, cm⁻¹: 55, 62, 80, 90, 108, 129, 144, 168, 245, 280, 357, 411, 502, 523, 613, 694, 716, 727, 765, 847, 898, 918, 986, 1006, 1019, 1086, 1171, 1220, 1240, 1318, 1344, 1364, 1416, 1436, 1446, 1474, 1486, 1752, 1770, 1785, 2954, 3049, 3056, 3080, 3112, 3144, 3153, 3155
Zero-point energy: 349 kJ/mol
Entropy at 298.15 K (vibrations below 60 cm^-1 counted as 60): 453.0 J/(mol K)
Rotational constants (GHz): 1.598, 0.914, 0.780

CSCC(=O)C(=O)CO, C5H8O3S:

17
CSCC(=O)C(=O)CO C5H8O3S
H 1.55 1.73 1.70
C -1.46 0.18 -0.88
H 0.55 -2.45 -2.56
C 1.19 0.73 1.95
H 1.87 0.01 1.48
O -1.15 0.29 1.97
H -0.26 -1.05 -3.28
H 0.21 0.32 3.54
H 1.01 -0.81 -2.06
O 1.12 0.55 3.33
C -0.26 0.77 -0.20
H -2.34 0.23 -0.24
C -0.17 0.55 1.31
C 0.18 -1.44 -2.37
H -1.63 0.65 -1.84
S -1.06 -1.58 -1.08
O 0.64 1.33 -0.78

Vibrational wavenumbers, cm⁻¹: 36, 65, 89, 112, 137, 169, 201, 276, 320, 341, 365, 421, 532, 578, 659, 725, 767, 819, 894, 972, 987, 1005, 1034, 1134, 1168, 1225, 1248, 1287, 1342, 1365, 1449, 1458, 1474, 1483, 1491, 1750, 1768, 3022, 3047, 3064, 3088, 3139, 3152, 3165, 3751
Zero-point energy: 338 kJ/mol
Entropy at 298.15 K (vibrations below 60 cm^-1 counted as 60): 430.3 J/(mol K)
Rotational constants (GHz): 2.467, 0.784, 0.730

CSCC(=O)C(=O)COc1ccccc1, C11H12O3S:

27
CSCC(=O)C(=O)COc1ccccc1 C11H12O3S
H 1.03 1.11 -3.27
C 0.16 -0.74 1.78
C -0.84 -1.11 -2.71
H -0.60 -1.50 1.70
C 0.98 1.50 1.38
C -1.79 -0.33 -1.85
O -2.25 -2.11 -0.33
C 1.02 0.87 -2.20
C 1.40 -1.07 2.34
H -3.16 0.70 0.42
H 1.99 1.11 -1.77
C 2.20 1.16 1.93
H 1.55 -2.07 2.71
S 0.79 -0.90 -1.96
H 0.25 1.44 -1.69
C -2.28 0.09 0.65
C -0.04 0.55 1.30
H -0.87 -0.74 -3.73
H 3.37 -0.40 2.86
O -2.29 0.72 -2.16
H -2.44 -0.43 1.59
C -2.09 -0.92 -0.46
O -1.20 0.99 0.72
C 2.42 -0.13 2.42
H 2.98 1.90 1.99
H -1.06 -2.17 -2.66
H 0.79 2.49 1.00

Vibrational wavenumbers, cm⁻¹: 28, 34, 57, 72, 81, 109, 122, 145, 173, 226, 248, 278, 296, 368, 403, 420, 485, 514, 528, 551, 576, 623, 684, 692, 704, 737, 764, 787, 813, 837, 897, 905, 978, 980, 993, 998, 1014, 1019, 1045, 1086, 1090, 1110, 1171, 1175, 1199, 1228, 1252, 1289, 1329, 1334, 1362, 1366, 1381, 1446, 1472, 1485, 1487, 1494, 1533, 1640, 1651, 1755, 1772, 3044, 3068, 3080, 3132, 3136, 3148, 3154, 3185, 3192, 3203, 3211, 3218
Zero-point energy: 551 kJ/mol
Entropy at 298.15 K (vibrations below 60 cm^-1 counted as 60): 517.3 J/(mol K)
Rotational constants (GHz): 0.812, 0.439, 0.381